**Vibrations (calculated, gas phase, harmonic)**

O/C(=C/OC(F)(F)F)CBr, C4H4BrF3O2

Vibrational wavenumbers, cm⁻¹: 14, 43, 82, 129, 180, 203, 317, 368, 396, 436, 455, 503, 523, 625, 667, 682, 711, 823, 881, 910, 911, 1138, 1172, 1218, 1238, 1259, 1275, 1305, 1325, 1399, 1479, 1767, 3112, 3201, 3234, 3760
Zero-point energy: 2.340 eV
Entropy at 298.15 K (vibrations below 60 cm^-1 counted as 60): 428.2 J/(mol K)
Rotational constants (GHz): 1.886, 0.386, 0.350

O/C(=C\OC(F)(F)F)CBr, C4H4BrF3O2

Vibrational wavenumbers, cm⁻¹: 20, 42, 63, 120, 152, 240, 284, 339, 444, 453, 474, 553, 578, 628, 675, 689, 710, 756, 886, 908, 946, 1129, 1163, 1206, 1225, 1241, 1269, 1309, 1363, 1431, 1480, 1755, 3112, 3186, 3252, 3793
Zero-point energy: 2.348 eV
Entropy at 298.15 K (vibrations below 60 cm^-1 counted as 60): 430.4 J/(mol K)
Rotational constants (GHz): 2.275, 0.337, 0.326